## Calculated effects of one substituent (isolated molecules, 298.15 K, ±0.6 kcal/mol)

### Bond dissociation enthalpy

{"substituent": "chloro", "molecule": "CN(C)c1ccc2nc(Cl)[nH]c2c1", "product": "CN(C)c1c[c]c2nc(Cl)[nH]c2c1 + [H]", "bond_dissociation_enthalpy_kcal_per_mol": 113.8}
{"substituent": "hydroxy", "molecule": "CN(C)c1ccc2nc(O)[nH]c2c1", "product": "CN(C)c1c[c]c2nc(O)[nH]c2c1 + [H]", "bond_dissociation_enthalpy_kcal_per_mol": 113.9}
{"substituent": "ethyl", "molecule": "CCc1nc2ccc(N(C)C)cc2[nH]1", "product": "CCc1nc2[c]cc(N(C)C)cc2[nH]1 + [H]", "bond_dissociation_enthalpy_kcal_per_mol": 113.9}
{"substituent": "cyclopropyl", "molecule": "CN(C)c1ccc2nc(C3CC3)[nH]c2c1", "product": "CN(C)c1c[c]c2nc(C3CC3)[nH]c2c1 + [H]", "bond_dissociation_enthalpy_kcal_per_mol": 113.9}
{"substituent": "amino", "molecule": "CN(C)c1ccc2nc(N)[nH]c2c1", "product": "CN(C)c1c[c]c2nc(N)[nH]c2c1 + [H]", "bond_dissociation_enthalpy_kcal_per_mol": 113.9}
{"substituent": "methoxy", "molecule": "COc1nc2ccc(N(C)C)cc2[nH]1", "product": "COc1nc2[c]cc(N(C)C)cc2[nH]1 + [H]", "bond_dissociation_enthalpy_kcal_per_mol": 114.0}
{"substituent": "isopropyl", "molecule": "CC(C)c1nc2ccc(N(C)C)cc2[nH]1", "product": "CC(C)c1nc2[c]cc(N(C)C)cc2[nH]1 + [H]", "bond_dissociation_enthalpy_kcal_per_mol": 114.0}
{"substituent": "methyl", "molecule": "Cc1nc2ccc(N(C)C)cc2[nH]1", "product": "Cc1nc2[c]cc(N(C)C)cc2[nH]1 + [H]", "bond_dissociation_enthalpy_kcal_per_mol": 114.0}
{"substituent": "H", "molecule": "CN(C)c1ccc2nc[nH]c2c1", "product": "CN(C)c1c[c]c2nc[nH]c2c1 + [H]", "bond_dissociation_enthalpy_kcal_per_mol": 114.0}
{"substituent": "methylthio", "molecule": "CSc1nc2ccc(N(C)C)cc2[nH]1", "product": "CSc1nc2[c]cc(N(C)C)cc2[nH]1 + [H]", "bond_dissociation_enthalpy_kcal_per_mol": 114.1}
{"substituent": "vinyl", "molecule": "C=Cc1nc2ccc(N(C)C)cc2[nH]1", "product": "C=Cc1nc2[c]cc(N(C)C)cc2[nH]1 + [H]", "bond_dissociation_enthalpy_kcal_per_mol": 114.1}
{"substituent": "carbamoyl", "molecule": "CN(C)c1ccc2nc(C(N)=O)[nH]c2c1", "product": "CN(C)c1c[c]c2nc(C(N)=O)[nH]c2c1 + [H]", "bond_dissociation_enthalpy_kcal_per_mol": 114.2}
{"substituent": "hydroxymethyl", "molecule": "CN(C)c1ccc2nc(CO)[nH]c2c1", "product": "CN(C)c1c[c]c2nc(CO)[nH]c2c1 + [H]", "bond_dissociation_enthalpy_kcal_per_mol": 114.2}
{"substituent": "acetoxy", "molecule": "CC(=O)Oc1nc2ccc(N(C)C)cc2[nH]1", "product": "CC(=O)Oc1nc2[c]cc(N(C)C)cc2[nH]1 + [H]", "bond_dissociation_enthalpy_kcal_per_mol": 114.2}
{"substituent": "acetyl", "molecule": "CC(=O)c1nc2ccc(N(C)C)cc2[nH]1", "product": "CC(=O)c1nc2[c]cc(N(C)C)cc2[nH]1 + [H]", "bond_dissociation_enthalpy_kcal_per_mol": 114.2}
{"substituent": "formyl", "molecule": "CN(C)c1ccc2nc(C=O)[nH]c2c1", "product": "CN(C)c1c[c]c2nc(C=O)[nH]c2c1 + [H]", "bond_dissociation_enthalpy_kcal_per_mol": 114.4}
{"substituent": "methoxycarbonyl", "molecule": "COC(=O)c1nc2ccc(N(C)C)cc2[nH]1", "product": "COC(=O)c1nc2[c]cc(N(C)C)cc2[nH]1 + [H]", "bond_dissociation_enthalpy_kcal_per_mol": 114.4}
{"substituent": "bromo", "molecule": "CN(C)c1ccc2nc(Br)[nH]c2c1", "product": "CN(C)c1c[c]c2nc(Br)[nH]c2c1 + [H]", "bond_dissociation_enthalpy_kcal_per_mol": 114.4}
{"substituent": "methylsulfonyl", "molecule": "CN(C)c1ccc2nc(S(C)(=O)=O)[nH]c2c1", "product": "CN(C)c1c[c]c2nc(S(C)(=O)=O)[nH]c2c1 + [H]", "bond_dissociation_enthalpy_kcal_per_mol": 114.4}
{"substituent": "cyano", "molecule": "CN(C)c1ccc2nc(C#N)[nH]c2c1", "product": "CN(C)c1c[c]c2nc(C#N)[nH]c2c1 + [H]", "bond_dissociation_enthalpy_kcal_per_mol": 114.6}

{"substituent": "hydroxy", "molecule": "OCC(Cl)CO", "product": "[OH] + [CH2]C(Cl)CO", "bond_dissociation_enthalpy_kcal_per_mol": 94.0}
{"substituent": "amino", "molecule": "NCC(Cl)CO", "product": "[CH2]C(Cl)CN + [OH]", "bond_dissociation_enthalpy_kcal_per_mol": 95.0}
{"substituent": "benzyl", "molecule": "OCC(Cl)CCc1ccccc1", "product": "[OH] + [CH2]C(Cl)CCc1ccccc1", "bond_dissociation_enthalpy_kcal_per_mol": 95.1}
{"substituent": "H", "molecule": "CC(Cl)CO", "product": "[CH2]C(C)Cl + [OH]", "bond_dissociation_enthalpy_kcal_per_mol": 95.3}
{"substituent": "propynyl", "molecule": "CC#CCC(Cl)CO", "product": "[CH2]C(Cl)CC#CC + [OH]", "bond_dissociation_enthalpy_kcal_per_mol": 95.4}
{"substituent": "4-fluorophenyl", "molecule": "OCC(Cl)Cc1ccc(F)cc1", "product": "[OH] + [CH2]C(Cl)Cc1ccc(F)cc1", "bond_dissociation_enthalpy_kcal_per_mol": 96.0}

### Deprotonation enthalpy

{"substituent": "nitro", "molecule": "O=[N+]([O-])c1c[nH]c2cc(Cl)ccc12", "product": "O=[N+]([O-])c1c[n-]c2cc(Cl)ccc12", "deprotonation_enthalpy_kcal_per_mol": 322.6}
{"substituent": "methylsulfonyl", "molecule": "CS(=O)(=O)c1c[nH]c2cc(Cl)ccc12", "product": "CS(=O)(=O)c1c[n-]c2cc(Cl)ccc12", "deprotonation_enthalpy_kcal_per_mol": 326.4}
{"substituent": "cyano", "molecule": "N#Cc1c[nH]c2cc(Cl)ccc12", "product": "N#Cc1c[n-]c2cc(Cl)ccc12", "deprotonation_enthalpy_kcal_per_mol": 326.7}
{"substituent": "carboxy", "molecule": "O=C(O)c1c[nH]c2cc(Cl)ccc12", "product": "O=C(O)c1c[n-]c2cc(Cl)ccc12", "deprotonation_enthalpy_kcal_per_mol": 331.0}
{"substituent": "trifluoromethyl", "molecule": "FC(F)(F)c1c[nH]c2cc(Cl)ccc12", "product": "FC(F)(F)c1c[n-]c2cc(Cl)ccc12", "deprotonation_enthalpy_kcal_per_mol": 331.7}
{"substituent": "methoxycarbonyl", "molecule": "COC(=O)c1c[nH]c2cc(Cl)ccc12", "product": "COC(=O)c1c[n-]c2cc(Cl)ccc12", "deprotonation_enthalpy_kcal_per_mol": 332.6}
{"substituent": "ethynyl", "molecule": "C#Cc1c[nH]c2cc(Cl)ccc12", "product": "C#Cc1c[n-]c2cc(Cl)ccc12", "deprotonation_enthalpy_kcal_per_mol": 335.6}
{"substituent": "bromo", "molecule": "Clc1ccc2c(Br)c[nH]c2c1", "product": "Clc1ccc2c(Br)c[n-]c2c1", "deprotonation_enthalpy_kcal_per_mol": 335.6}
{"substituent": "acetamido", "molecule": "CC(=O)Nc1c[nH]c2cc(Cl)ccc12", "product": "CC(=O)Nc1c[n-]c2cc(Cl)ccc12", "deprotonation_enthalpy_kcal_per_mol": 335.8}
{"substituent": "chloro", "molecule": "Clc1ccc2c(Cl)c[nH]c2c1", "product": "Clc1ccc2c(Cl)c[n-]c2c1", "deprotonation_enthalpy_kcal_per_mol": 336.4}
{"substituent": "methylthio", "molecule": "CSc1c[nH]c2cc(Cl)ccc12", "product": "CSc1c[n-]c2cc(Cl)ccc12", "deprotonation_enthalpy_kcal_per_mol": 337.3}
{"substituent": "phenyl", "molecule": "Clc1ccc2c(-c3ccccc3)c[nH]c2c1", "product": "Clc1ccc2c(-c3ccccc3)c[n-]c2c1", "deprotonation_enthalpy_kcal_per_mol": 337.6}
{"substituent": "acetoxy", "molecule": "CC(=O)Oc1c[nH]c2cc(Cl)ccc12", "product": "CC(=O)Oc1c[n-]c2cc(Cl)ccc12", "deprotonation_enthalpy_kcal_per_mol": 338.0}
{"substituent": "hydroxymethyl", "molecule": "OCc1c[nH]c2cc(Cl)ccc12", "product": "OCc1c[n-]c2cc(Cl)ccc12", "deprotonation_enthalpy_kcal_per_mol": 338.8}
{"substituent": "aminomethyl", "molecule": "NCc1c[nH]c2cc(Cl)ccc12", "product": "NCc1c[n-]c2cc(Cl)ccc12", "deprotonation_enthalpy_kcal_per_mol": 341.2}
{"substituent": "hydroxy", "molecule": "Oc1c[nH]c2cc(Cl)ccc12", "product": "Oc1c[n-]c2cc(Cl)ccc12", "deprotonation_enthalpy_kcal_per_mol": 343.3}
{"substituent": "tert-butyl", "molecule": "CC(C)(C)c1c[nH]c2cc(Cl)ccc12", "product": "CC(C)(C)c1c[n-]c2cc(Cl)ccc12", "deprotonation_enthalpy_kcal_per_mol": 343.4}
{"substituent": "cyclopropyl", "molecule": "Clc1ccc2c(C3CC3)c[nH]c2c1", "product": "Clc1ccc2c(C3CC3)c[n-]c2c1", "deprotonation_enthalpy_kcal_per_mol": 343.5}
{"substituent": "H", "molecule": "Clc1ccc2cc[nH]c2c1", "product": "Clc1ccc2cc[n-]c2c1", "deprotonation_enthalpy_kcal_per_mol": 343.8}
{"substituent": "methyl", "molecule": "Cc1c[nH]c2cc(Cl)ccc12", "product": "Cc1c[n-]c2cc(Cl)ccc12", "deprotonation_enthalpy_kcal_per_mol": 345.0}